Reaction thermochemistry (computed, isolated molecules, 298.15 K, ±3 kJ/mol)

{"reaction": "CC(=O)OCO + CN(C)CC(=O)O -> CC(=O)OCOC(=O)CN(C)C + O", "heat_of_reaction_kj_per_mol": 11.3}
{"reaction": "CC + CN(C)CC(=O)OCOC=O -> CC(=O)OCOC(=O)CN(C)C + C", "heat_of_reaction_kj_per_mol": -43.7}
{"reaction": "CC(=O)O + CN(C)CC(=O)OCO -> CC(=O)OCOC(=O)CN(C)C + O", "heat_of_reaction_kj_per_mol": 4.8}
{"reaction": "CC(=O)OCOC(=O)CN(C)CCl + Cl -> CC(=O)OCOC(=O)CN(C)C + ClCl", "heat_of_reaction_kj_per_mol": 142.4}
{"reaction": "CN(C)CC(=O)OCOC(=O)CCl + Cl -> CC(=O)OCOC(=O)CN(C)C + ClCl", "heat_of_reaction_kj_per_mol": 93.0}
{"reaction": "C=CCC=Cc1cccc(OCCl)c1 + Cl -> C=CCC=Cc1cccc(OC)c1 + ClCl", "heat_of_reaction_kj_per_mol": 125.6}
{"reaction": "C=CC + CC=Cc1cccc(OC)c1 -> C=CCC=Cc1cccc(OC)c1 + C", "heat_of_reaction_kj_per_mol": -8.8}
{"reaction": "C=CCC=Cc1ccc([N+](=O)[O-])c(OC)c1 + O -> C=CCC=Cc1cccc(OC)c1 + O[N+](=O)[O-]", "heat_of_reaction_kj_per_mol": 105.2}
{"reaction": "COc1cccc(C=CCC2CC=CCC2)c1 -> C=CCC=Cc1cccc(OC)c1 + C=CC=C", "heat_of_reaction_kj_per_mol": 167.6}
{"reaction": "C=CCC=Cc1cc(OC)ccc1Cl + Cl -> C=CCC=Cc1cccc(OC)c1 + ClCl", "heat_of_reaction_kj_per_mol": 120.0}
{"reaction": "C=CCC(Br)C(Br)c1cccc(OC)c1 -> C=CCC=Cc1cccc(OC)c1 + BrBr", "heat_of_reaction_kj_per_mol": 112.3}
{"reaction": "CCCC=Cc1cccc(OC)c1 -> C=CCC=Cc1cccc(OC)c1 + [H][H]", "heat_of_reaction_kj_per_mol": 126.8}
{"reaction": "C=C + CCC=Cc1cccc(OC)c1 -> C=CCC=Cc1cccc(OC)c1 + C", "heat_of_reaction_kj_per_mol": -20.9}
{"reaction": "COC=O + Cc1ccccc1F -> COC(=O)c1ccccc1F + C", "heat_of_reaction_kj_per_mol": -22.7}
{"reaction": "COC(=O)c1c(F)cccc1[N+](=O)[O-] + O -> COC(=O)c1ccccc1F + O[N+](=O)[O-]", "heat_of_reaction_kj_per_mol": 100.7}
{"reaction": "O=C(OCCl)c1ccccc1F + Cl -> COC(=O)c1ccccc1F + ClCl", "heat_of_reaction_kj_per_mol": 116.7}
{"reaction": "COC(=O)c1ccc(Cl)cc1F + Cl -> COC(=O)c1ccccc1F + ClCl", "heat_of_reaction_kj_per_mol": 120.0}
{"reaction": "CO + O=C(O)c1ccccc1F -> COC(=O)c1ccccc1F + O", "heat_of_reaction_kj_per_mol": -21.2}
{"reaction": "COC(=O)c1cccc([N+](=O)[O-])c1F + O -> COC(=O)c1ccccc1F + O[N+](=O)[O-]", "heat_of_reaction_kj_per_mol": 92.7}
{"reaction": "COC(=O)c1cc(Cl)ccc1F + Cl -> COC(=O)c1ccccc1F + ClCl", "heat_of_reaction_kj_per_mol": 117.2}
{"reaction": "CC(CCC(C)(O)O)C(C)(C)C -> CC(=O)CCC(C)C(C)(C)C + O", "heat_of_reaction_kj_per_mol": 18.7}
{"reaction": "CC(O)CCC(C)C(C)(C)C -> CC(=O)CCC(C)C(C)(C)C + [H][H]", "heat_of_reaction_kj_per_mol": 50.3}
{"reaction": "CC(CCC(C)C(C)(C)C)=NO + O -> CC(=O)CCC(C)C(C)(C)C + NO", "heat_of_reaction_kj_per_mol": 41.9}
{"reaction": "COC(C)(O)CCC(C)C(C)(C)C -> CC(=O)CCC(C)C(C)(C)C + CO", "heat_of_reaction_kj_per_mol": 33.9}
{"reaction": "CC + CC(=O)CCCC(C)(C)C -> CC(=O)CCC(C)C(C)(C)C + C", "heat_of_reaction_kj_per_mol": -6.8}
{"reaction": "CC(CCC(C)(O)C#N)C(C)(C)C -> CC(=O)CCC(C)C(C)(C)C + C#N", "heat_of_reaction_kj_per_mol": 42.3}
{"reaction": "CC(=O)CCC(C)(Cl)C(C)(C)C + Cl -> CC(=O)CCC(C)C(C)(C)C + ClCl", "heat_of_reaction_kj_per_mol": 135.6}
{"reaction": "CC(=O)CCC(C)C + CC(C)C -> CC(=O)CCC(C)C(C)(C)C + C", "heat_of_reaction_kj_per_mol": -8.8}
{"reaction": "CSCC(=O)C(O)(C#N)CN -> CSCC(=O)C(=O)CN + C#N", "heat_of_reaction_kj_per_mol": 61.5}
{"reaction": "CSCC(O)C(=O)CN -> CSCC(=O)C(=O)CN + [H][H]", "heat_of_reaction_kj_per_mol": 77.0}
{"reaction": "CSC(Cl)C(=O)C(=O)CN + Cl -> CSCC(=O)C(=O)CN + ClCl", "heat_of_reaction_kj_per_mol": 107.9}
{"reaction": "COC(O)(CSC)C(=O)CN -> CSCC(=O)C(=O)CN + CO", "heat_of_reaction_kj_per_mol": 49.1}
{"reaction": "CSCC(=NO)C(=O)CN + O -> CSCC(=O)C(=O)CN + NO", "heat_of_reaction_kj_per_mol": 58.5}
{"reaction": "CSCC(O)(C#N)C(=O)CN -> CSCC(=O)C(=O)CN + C#N", "heat_of_reaction_kj_per_mol": 53.6}
{"reaction": "CSCC(=O)C(O)CN -> CSCC(=O)C(=O)CN + [H][H]", "heat_of_reaction_kj_per_mol": 87.1}
{"reaction": "CN=C(CSC)C(=O)CN + O -> CSCC(=O)C(=O)CN + CN", "heat_of_reaction_kj_per_mol": 4.9}
{"reaction": "CCCC(Cl)CSC -> CCC=CCSC + Cl", "heat_of_reaction_kj_per_mol": 61.3}
{"reaction": "CCCCCSC -> CCC=CCSC + [H][H]", "heat_of_reaction_kj_per_mol": 112.1}
{"reaction": "CCC(O)CCSC -> CCC=CCSC + O", "heat_of_reaction_kj_per_mol": 40.8}
{"reaction": "CC=CCC + CSC -> CCC=CCSC + C", "heat_of_reaction_kj_per_mol": -17.9}
{"reaction": "CCC(Br)C(Br)CSC -> CCC=CCSC + BrBr", "heat_of_reaction_kj_per_mol": 119.6}
{"reaction": "CCC1CC=CCC1CSC -> CCC=CCSC + C=CC=C", "heat_of_reaction_kj_per_mol": 155.2}
{"reaction": "CCC(Br)CCSC -> CCC=CCSC + Br", "heat_of_reaction_kj_per_mol": 70.7}
{"reaction": "CCC(Cl)CCSC -> CCC=CCSC + Cl", "heat_of_reaction_kj_per_mol": 64.3}